Tautomeric equilibria, calculated (gas phase, 298.15 K, machine-learned potential, ±1.4 kJ/mol)

tautomer A: tautomer B, ΔH (A to B) (kJ/mol), ΔG (A to B) (kJ/mol)
- Nc1ccnnn1: N=c1ccnn[nH]1, 41.0, 41.4
- Nc1ccnnn1: N=c1cc[nH]nn1, 52.3, 50.4